## Calculated effects of one substituent (gas phase, 298.15 K, from a machine-learned potential, ±2 kJ/mol)

### Bond dissociation enthalpy

| substituent | molecule | product | bond dissociation enthalpy (kJ/mol) |
| --- | --- | --- | --- |
| acetyl | CC(=O)CC(=O)N(C)CC(N)=O | [CH2]N(CC(N)=O)C(=O)CC(C)=O + [H] | 390.6 |
| cyano | CN(CC(N)=O)C(=O)CC#N | [CH2]N(CC(N)=O)C(=O)CC#N + [H] | 395.5 |
| trifluoromethyl | CN(CC(N)=O)C(=O)CC(F)(F)F | [CH2]N(CC(N)=O)C(=O)CC(F)(F)F + [H] | 393.5 |
| ethynyl | C#CCC(=O)N(C)CC(N)=O | C#CCC(=O)N([CH2])CC(N)=O + [H] | 392.3 |
| carboxy | CN(CC(N)=O)C(=O)CC(=O)O | [CH2]N(CC(N)=O)C(=O)CC(=O)O + [H] | 391.5 |
| methylsulfonyl | CN(CC(N)=O)C(=O)CS(C)(=O)=O | [CH2]N(CC(N)=O)C(=O)CS(C)(=O)=O + [H] | 394.9 |
| methyl | CCC(=O)N(C)CC(N)=O | [CH2]N(CC(N)=O)C(=O)CC + [H] | 388.4 |
| carbamoyl | CN(CC(N)=O)C(=O)CC(N)=O | [CH2]N(CC(N)=O)C(=O)CC(N)=O + [H] | 393.7 |

| substituent | molecule | product | bond dissociation enthalpy (kJ/mol) |
| --- | --- | --- | --- |
| benzyl | O=C(NCc1ccccc1)NCc1ccccc1 | O=C([N]Cc1ccccc1)NCc1ccccc1 + [H] | 424.6 |
| cyclobutyl | O=C(NCc1ccccc1)NC1CCC1 | O=C([N]C1CCC1)NCc1ccccc1 + [H] | 421.4 |
| allyl | C=CCNC(=O)NCc1ccccc1 | C=CC[N]C(=O)NCc1ccccc1 + [H] | 427.9 |
| methoxycarbonyl | COC(=O)NC(=O)NCc1ccccc1 | COC(=O)[N]C(=O)NCc1ccccc1 + [H] | 487.8 |
| fluoromethyl | O=C(NCF)NCc1ccccc1 | O=C([N]CF)NCc1ccccc1 + [H] | 436.7 |
| propargyl | C#CCNC(=O)NCc1ccccc1 | C#CC[N]C(=O)NCc1ccccc1 + [H] | 427.3 |
| methoxymethyl | COCNC(=O)NCc1ccccc1 | COC[N]C(=O)NCc1ccccc1 + [H] | 435.2 |
| carboxymethyl | O=C(O)CNC(=O)NCc1ccccc1 | O=C(O)C[N]C(=O)NCc1ccccc1 + [H] | 432.0 |

### Loss of water

| substituent | molecule | product | reaction enthalpy (kJ/mol) |
| --- | --- | --- | --- |
| nitro | CC(O)[N+](=O)[O-] | C=C[N+](=O)[O-] + O | 72.4 |
| 2-furyl | CC(O)c1ccco1 | C=Cc1ccco1 + O | 33.5 |
| 4-cyanophenyl | CC(O)c1ccc(C#N)cc1 | C=Cc1ccc(C#N)cc1 + O | 41.1 |
| H | CCO (ethanol) | C=C + O | 44.8 |
| dihydroxyboryl | CC(O)B(O)O | C=CB(O)O + O | 41.6 |
| 4-fluorophenyl | CC(O)c1ccc(F)cc1 | C=Cc1ccc(F)cc1 + O | 41.4 |
| bromo | CC(O)Br | C=CBr + O | 68.8 |
| fluoro | CC(O)F | C=CF + O | 89.1 |